Tautomeric equilibria, computed (isolated molecules, 298.15 K, ±1.7 to 4 kJ/mol)

tautomer A: tautomer B, ΔH (A to B) (kJ/mol), ΔG (A to B) (kJ/mol)
CCCN=C(O)c1cccc(C=O)c1: CCCNC(=O)c1cccc(C=O)c1, -56.4, -57.6
C=c1ccc(=C2NC=CCC2=O)cc1: Cc1ccc(-c2ncccc2O)cc1, -167.0, -164.8
C=c1ccc(=C2NC=CC=C2O)cc1: Cc1ccc(-c2ncccc2O)cc1, -170.1, -171.7
Cc1ccc(C2=NC=CCC2=O)cc1: Cc1ccc(-c2ncccc2O)cc1, -88.8, -86.0
C=COc1nc(C#Cc2ccnnc2)cc(CN=CO)n1: C=COc1nc(C#Cc2ccnnc2)cc(CNC=O)n1, -50.2, -54.8
COc1ccc(C=C(O)OO)cc1: COc1ccc(CC(=O)OO)cc1, -96.3, -93.7
CN(Cc1ccc(N)cc1)C(O)=CS: CN(Cc1ccc(N)cc1)C(=O)CS, -71.1, -75.1
CN(Cc1ccc(N)cc1)C(O)C=S: CN(Cc1ccc(N)cc1)C(=O)CS, -109.7, -112.7
C#CCOC(O)=CSC: C#CCOC(=O)CSC, -102.8, -102.2
C=C(O)c1ccc(C(C)=O)cc1: CC(=O)c1ccc(C(C)=O)cc1, -48.7, -48.4
C=C(O)c1ccc(C(=C)O)cc1: CC(=O)c1ccc(C(C)=O)cc1, -100.4, -103.3
CC(C)C=C(O)c1cccc(C(C)(C)C)c1: CC(C)CC(=O)c1cccc(C(C)(C)C)c1, -48.7, -47.6
N=C(O)C(N=C(O)c1ccccc1)C(F)(F)F: NC(=O)C(NC(=O)c1ccccc1)C(F)(F)F, -100.3, -104.6
NC(O)=C(NC(=O)c1ccccc1)C(F)(F)F: NC(=O)C(NC(=O)c1ccccc1)C(F)(F)F, -71.3, -74.7
NC(=O)C(N=C(O)c1ccccc1)C(F)(F)F: NC(=O)C(NC(=O)c1ccccc1)C(F)(F)F, -41.6, -45.1
N=C(O)C(NC(=O)c1ccccc1)C(F)(F)F: NC(=O)C(NC(=O)c1ccccc1)C(F)(F)F, -62.1, -61.7
NC(=C(O)O)c1ccc([N+](=O)[O-])cc1: NC(C(=O)O)c1ccc([N+](=O)[O-])cc1, -82.2, -82.1
N=C(c1ccc([N+](=O)[O-])cc1)C(O)O: NC(C(=O)O)c1ccc([N+](=O)[O-])cc1, -78.0, -79.2
OC=C1COCCCN1: O=CC1COCCCN1, -14.2, -14.5
CN(C)CN=C(O)C(N)Cl: CN(C)CNC(=O)C(N)Cl, -38.7, -41.7
CN(C)CNC(O)C(=N)Cl: CN(C)CNC(=O)C(N)Cl, -88.9, -92.1
CN(C)CNC(O)=C(N)Cl: CN(C)CNC(=O)C(N)Cl, -101.5, -103.0